Bonds broken and formed, computed (isolated molecules, 298.15 K, bond dissociation enthalpies in kcal/mol, ±0.5 kcal/mol)

C=CC(=O)CS(C)(=O)=O + methane, C → dimethyl sulfone, CS(C)(=O)=O + C=CC(C)=O: ΔH 0.7 kcal/mol
  broken: S-C in C=CC(=O)CS(C)(=O)=O 65.1, C-H in methane, C 104.7
  formed: S-C in dimethyl sulfone, CS(C)(=O)=O 72.3, C-H in C=CC(C)=O 96.8